# Geometry, computed (gas phase, Å, at the energy minimum)

## N#C[C@H](CCc1cnncn1)c1cc(/C=N/O)ccn1, C13H12N6O

Rotational constants (GHz): 0.423, 0.335, 0.271

32
N#C[C@H](CCc1cnncn1)c1cc(/C=N/O)ccn1 C13H12N6O
C -0.5769 -0.7027 -1.7921
C -1.0794 0.5720 -2.4071
H -0.2702 1.0622 -2.9504
N 1.1891 -2.2541 -1.3712
C 0.4135 1.4930 0.0422
O -0.4212 -2.3764 4.0055
C -1.7007 1.5247 -1.3822
H -1.8478 0.3016 -3.1329
H -2.3053 0.9481 -0.6819
H 1.6284 -1.8373 2.9804
H -2.3688 2.2207 -1.8878
N 1.6399 1.6027 -0.4806
N 0.3459 -2.9597 -0.6148
C 0.0918 0.6158 1.0692
N -0.3763 -1.3782 3.0402
H -0.9142 0.5648 1.4623
N -1.4224 -1.4196 -1.0642
H -1.5624 -3.1283 0.0926
H -1.3471 -2.3873 4.2593
C -0.6515 2.3504 -0.6126
C 0.8141 -1.2242 2.6043
H 3.5783 0.9248 -0.4037
C -1.3317 3.1900 0.3789
H 1.4526 -0.6038 -2.5522
C 2.5923 0.8160 0.0280
C 2.3659 -0.1109 1.0347
H 3.1704 -0.7423 1.3846
C 1.0841 -0.2251 1.5693
H -0.1299 3.0087 -1.3083
C 0.7376 -1.1544 -1.9561
N -1.8937 3.8307 1.1606
C -0.9043 -2.5219 -0.5137

## N#C[C@H](CN)c1nccc2cc3cnncc3cc12, C14H11N5

Rotational constants (GHz): 0.773, 0.250, 0.197

30
N#C[C@H](CN)c1nccc2cc3cnncc3cc12 C14H11N5
C 0.0340 -0.9422 -0.8940
C 0.0556 -2.3270 -0.7749
H -0.8286 1.5776 -1.8167
N 2.2738 1.6585 -2.2103
N 0.0781 -5.1132 -0.5663
C 0.2454 -3.2131 -1.8810
C -0.5001 0.0726 2.6476
C -0.5205 1.4206 2.4760
C -0.2030 1.2909 0.1989
H -0.4268 -2.6341 2.5896
C -0.2975 -2.1653 1.6223
H 1.5133 4.2922 -0.8567
H -0.6240 -0.3611 3.6299
C -0.1159 -2.9411 0.4856
H 0.1774 -0.4991 -1.8698
H 0.7424 4.0238 0.5661
H -0.2224 -4.9084 1.4208
N 0.6208 4.3441 -0.3841
C -0.0927 2.0169 -1.1361
C -0.1536 -0.1483 0.2428
N -0.3764 2.0308 1.2579
C -0.3734 3.5358 -1.0488
H -0.4951 3.9002 -2.0686
C 1.2276 1.7992 -1.7371
H 0.3945 -2.8046 -2.8741
H -1.3253 3.6566 -0.5362
C -0.0907 -4.3719 0.4880
C -0.3158 -0.7708 1.5175
H -0.6588 2.0913 3.3116
N 0.2578 -4.5109 -1.7996

## N#C[C@H](COc1cnc2c(n1)CCN2)C(=O)O[C@H]1[C@H]2CCC[C@H]21, C16H18N4O3

Rotational constants (GHz): 0.355, 0.215, 0.167

41
N#C[C@H](COc1cnc2c(n1)CCN2)C(=O)O[C@H]1[C@H]2CCC[C@H]21 C16H18N4O3
O 2.6200 2.6983 0.1563
C -2.0276 -0.8940 1.5038
C 1.4825 2.3939 -0.0668
H -4.7922 -2.5738 0.9974
C 2.0438 1.5165 -2.1443
N -1.1613 0.0825 1.7223
H -0.4022 0.0723 -3.1134
N -2.7517 -3.0549 1.2911
H 2.7073 -1.7998 -1.3738
C 0.0811 4.0201 1.1169
H 0.6154 -1.2363 -3.7005
C 0.4727 -1.6616 1.9025
H -4.0158 -0.6545 2.2359
H -3.7402 -2.1865 -0.3775
H 2.3261 -0.6290 -0.1186
C 0.3332 2.5942 0.9151
H 2.0438 0.7076 -4.1887
C -1.6493 -2.2382 1.4890
N -0.4061 -2.6468 1.6842
C -3.8096 -2.2080 0.7143
H 0.3479 -2.0225 -1.4689
H -0.5684 2.1323 0.5205
H 2.6155 2.3854 -2.4328
C 0.6940 1.9496 2.2599
C 0.0937 -0.3199 1.9123
C 1.7365 0.4879 -3.1767
H 3.8170 0.2148 -2.2704
O 1.0809 0.5960 2.0935
O 1.0352 1.8210 -1.1919
H -2.5689 -3.9366 0.8397
C 0.5523 -0.4330 -2.9654
C 2.1824 -0.8650 -1.1740
C 2.7540 0.2059 -2.0808
H -3.7993 -0.0052 0.6067
H 1.5653 2.4471 2.6756
H -0.1537 2.0317 2.9379
N -0.1285 5.1401 1.3113
C -3.5081 -0.8062 1.2811
C 0.6906 -0.9910 -1.5377
H 1.5060 -1.9314 2.0673
H 0.0856 -0.4032 -0.8520

## N#C/C(Cc1cccc(C(=O)Nc2nnsn2)c1)=N/OCN, C12H11N7O2S

Rotational constants (GHz): 0.538, 0.120, 0.102

33
N#C/C(Cc1cccc(C(=O)Nc2nnsn2)c1)=N/OCN C12H11N7O2S
H -2.3614 -0.6975 2.2558
N -1.3646 3.5233 -4.1332
C -1.7119 2.6101 -3.1633
H 3.6823 -0.0031 1.3429
C 1.5231 1.8327 -0.5167
C 1.9412 -2.1084 1.1716
C 1.8188 -1.7302 3.6661
H 0.2218 2.5321 -2.6172
H 1.5383 -2.8750 0.5144
S -3.7367 3.1269 -4.2042
C -2.1381 -2.5522 1.4839
H 1.3937 2.8456 -0.8738
N 2.4448 -1.4131 4.5874
H -2.4854 -3.1162 0.6235
N -2.9762 2.2747 -3.0552
C 1.1442 -2.1015 2.4537
O -0.6844 -2.6625 1.3687
H 3.4064 2.2635 0.4106
C 1.8391 -0.7450 0.5282
C 2.6541 1.5111 0.2242
H -0.0521 -1.1585 -0.4000
C 0.7162 -0.4213 -0.2263
C 2.8089 0.2321 0.7489
N -2.4054 3.9019 -4.7973
N -0.6769 2.1466 -2.3815
N -0.1188 -2.3164 2.5680
H -2.4178 -3.0453 2.4109
C -0.7347 1.1222 -1.4566
O -1.7416 0.4834 -1.2415
N -2.6415 -1.2360 1.4501
H -2.4127 -0.7379 0.5991
C 0.5487 0.8598 -0.7408
H 2.9784 -2.3458 1.3997

## N#C[C@H](Cc1ccccn1)c1cccc2c1C[C@H](NN)NC2, C17H19N5

Rotational constants (GHz): 0.409, 0.191, 0.139

41
N#C[C@H](Cc1ccccn1)c1cccc2c1C[C@H](NN)NC2 C17H19N5
C 1.7924 -0.9205 -2.3098
H 2.8284 -0.0987 -3.8172
C -0.7836 -3.7268 1.0758
H -1.2363 -4.5475 1.6137
H -0.3632 -4.8844 -0.6786
C -2.0380 2.8126 2.4967
C -0.8221 4.8519 2.2464
H -0.6309 5.8857 2.4925
C 0.4016 -1.5949 -0.3118
C 0.3004 -2.8594 -0.9007
C 0.8301 -3.1004 -2.2977
C 1.0596 -0.4572 -1.0592
C -1.8446 4.1398 2.8556
H 0.3191 0.2859 -1.3650
H 0.1538 -3.7670 -2.8329
N 1.0183 -1.8890 -3.0825
N 1.0323 0.8062 -3.7243
N -0.2077 2.9247 0.9533
H 0.7790 0.5237 1.2901
H 2.7198 -1.4237 -2.0220
H -1.3700 0.7510 0.0373
H -2.8154 2.2183 2.9553
N 2.1858 0.2262 -3.1041
C -0.1217 -1.4067 0.9807
C -0.1086 -0.0681 3.0605
H 1.7940 -3.6138 -2.2375
C -0.7004 -2.4702 1.6647
H 1.7719 0.0641 -0.4179
H 0.7774 4.7200 0.8139
H -1.0811 -2.3180 2.6660
C -0.0336 4.1988 1.3063
C -1.2022 2.2456 1.5393
H -2.2431 0.3648 1.5234
C -1.3313 0.8083 1.1243
C -0.2908 -3.9132 -0.2048
H -2.4765 4.6051 3.5986
H 1.2047 1.7955 -3.8251
H 0.1095 -1.4747 -3.2661
N -0.1507 -0.0876 4.2161
C -0.1149 -0.0214 1.5944
H 0.8887 0.4151 -4.6479

## N#C[C@H](Cc1ccccn1)c1cccc2c1C[C@@H](NN)NC2, C17H19N5

Rotational constants (GHz): 0.415, 0.183, 0.138

41
N#C[C@H](Cc1ccccn1)c1cccc2c1C[C@@H](NN)NC2 C17H19N5
C 0.1376 -0.3082 -1.5815
C 2.5172 -0.6793 -1.4401
H -5.8432 2.6436 0.2542
C -3.8141 2.1311 -0.2339
C -4.7488 1.9005 1.9506
N 2.1153 -2.3150 2.9351
C -4.8996 2.2657 0.6209
H -0.5272 1.7861 -0.0862
H 3.5586 -0.7444 -3.3115
H 1.5705 -2.4242 3.7774
H -3.8906 2.3938 -1.2795
H -5.5634 1.9870 2.6542
N -3.2123 -0.9220 -2.3520
H 3.2937 -0.7120 3.2421
C -2.3158 -0.5768 -1.7079
H 4.4121 -1.6370 -1.1641
C 3.7715 -0.9337 -0.6324
H -3.3613 1.1123 3.3933
H -1.5103 1.9581 -1.5438
N -2.4661 1.2725 1.5532
C 2.5469 -0.5889 1.3861
C 2.5976 -0.6105 -2.8302
H 0.5698 0.1824 1.1181
C 0.2323 -0.2451 -2.9673
N 3.5224 -1.4418 0.7093
H 3.1137 -2.3686 0.6341
H -0.6624 -0.0994 -3.5584
C -1.4151 1.4207 -0.6005
H 2.9477 0.4283 1.3528
C 1.2845 -0.5216 -0.7988
N 2.4110 -0.9209 2.7904
C -3.5159 1.4102 2.3644
H 4.3381 -0.0028 -0.5377
H -1.2285 -0.6139 0.0508
H 0.7009 -1.5596 0.9863
C -2.6163 1.6355 0.2730
H 2.9680 -2.8518 3.0414
C 1.4631 -0.3939 -3.5956
C 1.1857 -0.6197 0.7075
C -1.1963 -0.0804 -0.8999
H 1.5290 -0.3562 -4.6738